## Electron affinities of radicals (calculated, gas phase, 298.15 K, machine-learned potential, ±1.9 kJ/mol)

radical: anion | electron affinity (kJ/mol)
C[C](C=O)C(F)F: C[C-](C=O)C(F)F | 230
[O]C(=O)CSCCO: O=C([O-])CSCCO | 372
O=C(O)[CH]SCCO: O=C(O)[CH-]SCCO | 224
[O]CCSCC(=O)O: O=C(O)CSCC[O-] | 259